Calculated vibrations of CC(=O)c1c(C(C)(C)C)ccc2cc(N(C)C)cnc12, C17H22N2O (isolated molecules, harmonic)

Vibrational wavenumbers, cm⁻¹: 41, 49, 70, 78, 107, 119, 131, 142, 170, 183, 185, 210, 225, 249, 260, 278, 295, 298, 308, 346, 352, 379, 386, 390, 412, 437, 464, 477, 494, 506, 543, 552, 597, 613, 617, 644, 699, 717, 742, 822, 822, 833, 892, 900, 933, 945, 948, 956, 965, 971, 979, 1004, 1026, 1048, 1054, 1058, 1081, 1123, 1151, 1160, 1176, 1190, 1199, 1242, 1244, 1254, 1261, 1276, 1303, 1327, 1377, 1388, 1395, 1401, 1403, 1412, 1432, 1449, 1455, 1473, 1479, 1481, 1486, 1487, 1496, 1497, 1500, 1505, 1512, 1514, 1521, 1527, 1536, 1537, 1604, 1643, 1656, 1757, 2966, 2981, 3026, 3032, 3038, 3049, 3088, 3096, 3099, 3102, 3111, 3114, 3131, 3135, 3141, 3149, 3155, 3156, 3170, 3174, 3201, 3229
Zero-point energy: 224.7 kcal/mol
Entropy at 298.15 K (vibrations below 60 cm^-1 counted as 60): 595.7 J/(mol K)
Rotational constants (GHz): 0.743, 0.195, 0.167